## Conformers, computed (isolated molecules, atoms numbered as in the SMILES, hydrogens last, ±0.4 kJ/mol)

### CC(C)(C)[C@@H]1C(=O)NC(=O)[C@@H]1C(N)=O

conformer	shape	energy above the lowest (kJ/mol)
1	C1-C2-C5-C6 57°; C9-C11-C12-N13 -11°; C11-C12-N13-H27 20°; hydrogen bond N13-H···O10 2.02 Å	0.00
2	C1-C2-C5-C6 172°; C9-C11-C12-N13 116°; C11-C12-N13-H27 -13°	6.09
3	C1-C2-C5-C6 -65°; C9-C11-C12-N13 -38°; C11-C12-N13-H27 177°	10.71

### CC(C)(C)[C@@H]1C(=O)NC(=O)[C@@H]1[C@H]1CO1

conformer	shape	energy above the lowest (kJ/mol)
1	C1-C2-C5-C6 -64°; C9-C11-C12-C13 85°	0.00
2	C1-C2-C5-C6 60°; C9-C11-C12-C13 88°	4.02
3	C1-C2-C5-C6 53°; C9-C11-C12-C13 -24°	16.04
4	C1-C2-C5-C6 -71°; C9-C11-C12-C13 -151°	31.08

### CC(C)(C)[C@@H]1C(=O)NC(=O)[C@H]1[C@@H]1CO1

conformer	shape	energy above the lowest (kJ/mol)
1	C1-C2-C5-C6 177°; C9-C11-C12-C13 152°	0.00
2	C1-C2-C5-C6 176°; C9-C11-C12-C13 -90°	1.36
3	C1-C2-C5-C6 175°; C9-C11-C12-C13 8°	11.80

### CC(C)(C)[C@@H]1C(=O)NC(=O)[C@H]1[C@H]1CO1

conformer	shape	energy above the lowest (kJ/mol)
1	C1-C2-C5-C6 -66°; C9-C11-C12-C13 -23°	0.00
2	C1-C2-C5-C6 175°; C9-C11-C12-C13 85°	0.83
3	C1-C2-C5-C6 56°; C9-C11-C12-C13 -152°	10.13